# Reaction enthalpies from bond strengths, calculated (isolated molecules, 298.15 K, bond dissociation enthalpies in kJ/mol, ±2 kJ/mol)

CCCNC(=O)NCC(N)=O + S → NS + CCCNC(=O)NCC=O
Broken: N-C in CCCNC(=O)NCC(N)=O 426.6, S-H in S 380.5
Formed: N-S in NS 278.6, C-H in CCCNC(=O)NCC=O 383.4
ΔH = 807.1 - 662.0 = 145.1 kJ/mol

COc1ccc(CC(N)=S)cc1 + ClCl → NC(=S)CCl + COc1ccc(Cl)cc1
Broken: C-C in COc1ccc(CC(N)=S)cc1 397.9, Cl-Cl in ClCl 242.0
Formed: C-Cl in NC(=S)CCl 312.5, C-Cl in COc1ccc(Cl)cc1 408.1
ΔH = 639.9 - 720.6 = -80.7 kJ/mol

OB(O)n1nnnc1Cl + C → CCl + OB(O)n1cnnn1
Broken: Cl-C in OB(O)n1nnnc1Cl 387.8, C-H in C 438.0
Formed: Cl-C in CCl 349.7, C-H in OB(O)n1cnnn1 508.8
ΔH = 825.8 - 858.5 = -32.7 kJ/mol